Effects of one substituent, computed (gas phase, 298.15 K, ±0.03 eV)

Bond dissociation enthalpy

substituent: molecule | product | bond dissociation enthalpy (eV)
chloro: CC=C=CCCl | C[C]=C=CCCl + [H] | 3.766
propargyl: C#CCCC=C=CC | C#CCCC=C=[C]C + [H] | 3.770
H: CC=C=CC | C[C]=C=CC + [H] | 3.774
2-furyl: CC=C=CCc1ccco1 | C[C]=C=CCc1ccco1 + [H] | 3.783
ethynyl: C#CCC=C=CC | C#CCC=C=[C]C + [H] | 3.786
hydroxy: CC=C=CCO | C[C]=C=CCO + [H] | 3.789
methyl: CC=C=CCC | C[C]=C=CCC + [H] | 3.790
cyano: CC=C=CCC#N | C[C]=C=CCC#N + [H] | 3.792
methoxy: CC=C=CCOC | C[C]=C=CCOC + [H] | 3.796

substituent: molecule | product | bond dissociation enthalpy (eV)
H: CC(=O)Nc1cccc(O)c1 | C[C]=O + [NH]c1cccc(O)c1 | 3.618
methyl: CCC(=O)Nc1cccc(O)c1 | CC[C]=O + [NH]c1cccc(O)c1 | 3.623
ethyl: CCCC(=O)Nc1cccc(O)c1 | CCC[C]=O + [NH]c1cccc(O)c1 | 3.640
isopropyl: CC(C)CC(=O)Nc1cccc(O)c1 | CC(C)C[C]=O + [NH]c1cccc(O)c1 | 3.646
trifluoromethyl: O=C(CC(F)(F)F)Nc1cccc(O)c1 | O=[C]CC(F)(F)F + [NH]c1cccc(O)c1 | 3.688
benzyl: O=C(CCc1ccccc1)Nc1cccc(O)c1 | O=[C]CCc1ccccc1 + [NH]c1cccc(O)c1 | 3.697
acetoxy: CC(=O)OCC(=O)Nc1cccc(O)c1 | CC(=O)OC[C]=O + [NH]c1cccc(O)c1 | 3.705
phenyl: O=C(Cc1ccccc1)Nc1cccc(O)c1 | O=[C]Cc1ccccc1 + [NH]c1cccc(O)c1 | 3.725
chloro: O=C(CCl)Nc1cccc(O)c1 | O=[C]CCl + [NH]c1cccc(O)c1 | 3.727
methylthio: CSCC(=O)Nc1cccc(O)c1 | CSC[C]=O + [NH]c1cccc(O)c1 | 3.740
dimethylamino: CN(C)CC(=O)Nc1cccc(O)c1 | CN(C)C[C]=O + [NH]c1cccc(O)c1 | 3.742
aminomethyl: NCCC(=O)Nc1cccc(O)c1 | NCC[C]=O + [NH]c1cccc(O)c1 | 3.743
formyl: O=CCC(=O)Nc1cccc(O)c1 | O=[C]CC=O + [NH]c1cccc(O)c1 | 3.762
acetyl: CC(=O)CC(=O)Nc1cccc(O)c1 | CC(=O)C[C]=O + [NH]c1cccc(O)c1 | 3.767
nitro: O=C(C[N+](=O)[O-])Nc1cccc(O)c1 | O=[C]C[N+](=O)[O-] + [NH]c1cccc(O)c1 | 3.773
ethynyl: C#CCC(=O)Nc1cccc(O)c1 | C#CC[C]=O + [NH]c1cccc(O)c1 | 3.780
carbamoyl: NC(=O)CC(=O)Nc1cccc(O)c1 | NC(=O)C[C]=O + [NH]c1cccc(O)c1 | 3.781
cyano: N#CCC(=O)Nc1cccc(O)c1 | N#CC[C]=O + [NH]c1cccc(O)c1 | 3.801
acetamido: CC(=O)NCC(=O)Nc1cccc(O)c1 | CC(=O)NC[C]=O + [NH]c1cccc(O)c1 | 3.817
methylsulfonyl: CS(=O)(=O)CC(=O)Nc1cccc(O)c1 | CS(=O)(=O)C[C]=O + [NH]c1cccc(O)c1 | 3.862

Deprotonation enthalpy

substituent: molecule | product | deprotonation enthalpy (eV)
methylsulfonyl: CC(C)CNC(=O)c1cccc(S(C)(=O)=O)c1 | CC(C)C[N-]C(=O)c1cccc(S(C)(=O)=O)c1 | 14.896
trifluoromethyl: CC(C)CNC(=O)c1cccc(C(F)(F)F)c1 | CC(C)C[N-]C(=O)c1cccc(C(F)(F)F)c1 | 14.994
carbamoyl: CC(C)CNC(=O)c1cccc(C(N)=O)c1 | CC(C)C[N-]C(=O)c1cccc(C(N)=O)c1 | 15.018
chloro: CC(C)CNC(=O)c1cccc(Cl)c1 | CC(C)C[N-]C(=O)c1cccc(Cl)c1 | 15.067
methoxycarbonyl: COC(=O)c1cccc(C(=O)NCC(C)C)c1 | COC(=O)c1cccc(C(=O)[N-]CC(C)C)c1 | 15.110
hydroxymethyl: CC(C)CNC(=O)c1cccc(CO)c1 | CC(C)C[N-]C(=O)c1cccc(CO)c1 | 15.129
mercapto: CC(C)CNC(=O)c1cccc(S)c1 | CC(C)C[N-]C(=O)c1cccc(S)c1 | 15.141
ethynyl: C#Cc1cccc(C(=O)NCC(C)C)c1 | C#Cc1cccc(C(=O)[N-]CC(C)C)c1 | 15.146
acetoxy: CC(=O)Oc1cccc(C(=O)NCC(C)C)c1 | CC(=O)Oc1cccc(C(=O)[N-]CC(C)C)c1 | 15.177
methylthio: CSc1cccc(C(=O)NCC(C)C)c1 | CSc1cccc(C(=O)[N-]CC(C)C)c1 | 15.179
aminomethyl: CC(C)CNC(=O)c1cccc(CN)c1 | CC(C)C[N-]C(=O)c1cccc(CN)c1 | 15.202
vinyl: C=Cc1cccc(C(=O)NCC(C)C)c1 | C=Cc1cccc(C(=O)[N-]CC(C)C)c1 | 15.212
H: CC(C)CNC(=O)c1ccccc1 | CC(C)C[N-]C(=O)c1ccccc1 | 15.261
methoxy: COc1cccc(C(=O)NCC(C)C)c1 | COc1cccc(C(=O)[N-]CC(C)C)c1 | 15.262
cyclopropyl: CC(C)CNC(=O)c1cccc(C2CC2)c1 | CC(C)C[N-]C(=O)c1cccc(C2CC2)c1 | 15.269
isopropyl: CC(C)CNC(=O)c1cccc(C(C)C)c1 | CC(C)C[N-]C(=O)c1cccc(C(C)C)c1 | 15.280
ethyl: CCc1cccc(C(=O)NCC(C)C)c1 | CCc1cccc(C(=O)[N-]CC(C)C)c1 | 15.292
methyl: Cc1cccc(C(=O)NCC(C)C)c1 | Cc1cccc(C(=O)[N-]CC(C)C)c1 | 15.302
amino: CC(C)CNC(=O)c1cccc(N)c1 | CC(C)C[N-]C(=O)c1cccc(N)c1 | 15.327
dimethylamino: CC(C)CNC(=O)c1cccc(N(C)C)c1 | CC(C)C[N-]C(=O)c1cccc(N(C)C)c1 | 15.338